## Bonds broken and formed (computed, gas phase, 298.15 K, bond dissociation enthalpies in kJ/mol, ±2 kJ/mol)

CSCC(C)OC(C)=O + ammonia, N -> CSN + CC(=O)OC(C)C: ΔH 49.3 kJ/mol
  broken: S-C in CSCC(C)OC(C)=O 312.0, N-H in ammonia, N 448.6
  formed: S-N in CSN 280.9, C-H in CC(=O)OC(C)C 430.4